Tautomeric equilibria (computed, isolated molecules, 298.15 K, ±0.6 kcal/mol)

{"tautomer_a": "N#Cc1cnc(C#N)[nH]1", "tautomer_b": "N#Cc1c[nH]c(C#N)n1", "delta_h_a_to_b_kcal_per_mol": -0.9, "delta_g_a_to_b_kcal_per_mol": -0.8, "b_at_equilibrium": 80}
{"tautomer_a": "COC(=O)C1C=C(O)N(SC)CC1", "tautomer_b": "COC(=O)C1CCN(SC)C(=O)C1", "delta_h_a_to_b_kcal_per_mol": -17.0, "delta_g_a_to_b_kcal_per_mol": -17.6, "b_at_equilibrium": ">99"}
{"tautomer_a": "COC(O)=C1CCN(SC)C(=O)C1", "tautomer_b": "COC(=O)C1CCN(SC)C(=O)C1", "delta_h_a_to_b_kcal_per_mol": -27.0, "delta_g_a_to_b_kcal_per_mol": -26.5, "b_at_equilibrium": ">99"}
{"tautomer_a": "COC(O)=C1C=C(O)N(SC)CC1", "tautomer_b": "COC(=O)C1CCN(SC)C(=O)C1", "delta_h_a_to_b_kcal_per_mol": -40.7, "delta_g_a_to_b_kcal_per_mol": -40.5, "b_at_equilibrium": ">99"}
{"tautomer_a": "C=C(O)NCPc1ccc(F)cc1", "tautomer_b": "CC(=O)NCPc1ccc(F)cc1", "delta_h_a_to_b_kcal_per_mol": -24.9, "delta_g_a_to_b_kcal_per_mol": -25.7, "b_at_equilibrium": ">99"}
{"tautomer_a": "CC(O)=NCPc1ccc(F)cc1", "tautomer_b": "CC(=O)NCPc1ccc(F)cc1", "delta_h_a_to_b_kcal_per_mol": -11.3, "delta_g_a_to_b_kcal_per_mol": -11.9, "b_at_equilibrium": ">99"}
{"tautomer_a": "CCC(N=C(O)c1ccccc1)SC", "tautomer_b": "CCC(NC(=O)c1ccccc1)SC", "delta_h_a_to_b_kcal_per_mol": -11.4, "delta_g_a_to_b_kcal_per_mol": -11.8, "b_at_equilibrium": ">99"}
{"tautomer_a": "O=S(=O)(N=C(O)C1CC1O)c1nnn[nH]1", "tautomer_b": "O=C(NS(=O)(=O)c1nnn[nH]1)C1CC1O", "delta_h_a_to_b_kcal_per_mol": -5.5, "delta_g_a_to_b_kcal_per_mol": -4.6, "b_at_equilibrium": ">99"}
{"tautomer_a": "O=S(=O)(NC(O)=C1CC1O)c1nnn[nH]1", "tautomer_b": "O=C(NS(=O)(=O)c1nnn[nH]1)C1CC1O", "delta_h_a_to_b_kcal_per_mol": -31.3, "delta_g_a_to_b_kcal_per_mol": -30.1, "b_at_equilibrium": ">99"}
{"tautomer_a": "O=C(NS(=O)(=O)c1nn[nH]n1)C1CC1O", "tautomer_b": "O=C(NS(=O)(=O)c1nnn[nH]1)C1CC1O", "delta_h_a_to_b_kcal_per_mol": -0.2, "delta_g_a_to_b_kcal_per_mol": 0.3, "b_at_equilibrium": 39}
{"tautomer_a": "O=S(=O)(NC(O)=C1CC1O)c1nn[nH]n1", "tautomer_b": "O=C(NS(=O)(=O)c1nnn[nH]1)C1CC1O", "delta_h_a_to_b_kcal_per_mol": -30.7, "delta_g_a_to_b_kcal_per_mol": -29.6, "b_at_equilibrium": ">99"}
{"tautomer_a": "OC(Oc1ccccc1)=C1CCCCN1", "tautomer_b": "O=C(Oc1ccccc1)C1CCCCN1", "delta_h_a_to_b_kcal_per_mol": -19.5, "delta_g_a_to_b_kcal_per_mol": -19.6, "b_at_equilibrium": ">99"}
{"tautomer_a": "C=CCCCC=C(O)O", "tautomer_b": "C=CCCCCC(=O)O", "delta_h_a_to_b_kcal_per_mol": -24.9, "delta_g_a_to_b_kcal_per_mol": -26.1, "b_at_equilibrium": ">99"}
{"tautomer_a": "C=CC(OC(O)=CC1CO1)C1CCC1", "tautomer_b": "C=CC(OC(=O)CC1CO1)C1CCC1", "delta_h_a_to_b_kcal_per_mol": -20.7, "delta_g_a_to_b_kcal_per_mol": -21.4, "b_at_equilibrium": ">99"}